Bond dissociation enthalpies (computed, gas phase, 298.15 K, ±0.5 kcal/mol)

CN(C)C(=C=O)Cc1ccc(C#N)cc1

bond	radicals formed	bond dissociation enthalpy (kcal/mol)
C-C	CN(C)C(=C=O)Cc1cc[c]cc1 + [C]#N	134.2
C-H	CN(C)C(=C=O)Cc1c[c]c(C#N)cc1 + hydrogen atom, [H]	114.3
C-H	CN(C)C(=C=O)Cc1[c]cc(C#N)cc1 + hydrogen atom, [H]	113.7
C-H	[CH2]N(C)C(=C=O)Cc1ccc(C#N)cc1 + hydrogen atom, [H]	92.8
C-C	[CH2]C(=C=O)N(C)C + N#Cc1cc[c]cc1	83.9
C-H	CN(C)C(=C=O)[CH]c1ccc(C#N)cc1 + hydrogen atom, [H]	79.5
C-N	C[N]C + N#Cc1ccc(C[C]=C=O)cc1	78.0
C-N	methyl radical, [CH3] + C[N]C(=C=O)Cc1ccc(C#N)cc1	62.1
C-C	CN(C)[C]=C=O + [CH2]c1ccc(C#N)cc1	59.8

N#CC1CC(F)N1CN

bond	radicals formed	bond dissociation enthalpy (kcal/mol)
C-C	[C]#N + NCN1[CH]CC1F	115.0
C-F	N#CC1C[CH]N1CN + fluorine atom, [F]	114.8
C-H	N#CC1[CH]C(F)N1CN + hydrogen atom, [H]	105.1
N-H	N#CC1CC(F)N1C[NH] + hydrogen atom, [H]	99.8
C-H	N#CC1C[C](F)N1CN + hydrogen atom, [H]	97.6
C-H	N#CC1CC(F)N1[CH]N + hydrogen atom, [H]	91.9
C-H	N#C[C]1CC(F)N1CN + hydrogen atom, [H]	85.9
C-N	N#CC1CC(F)[N]1 + [CH2]N	83.7
C-N	[CH2]N1C(F)CC1C#N + amino radical, [NH2]	83.4